Computed bond dissociation enthalpy by substituent (gas phase, 298.15 K, ±0.5 kcal/mol):

| substituent | molecule | product | bond dissociation enthalpy (kcal/mol) |
| --- | --- | --- | --- |
| H | COC(=O)CC(C)=O | [CH2]C(=O)OC + C[C]=O | 78.0 |
| fluoro | COC(=O)CC(=O)CF | [CH2]C(=O)OC + O=[C]CF | 80.4 |
| ethynyl | C#CCC(=O)CC(=O)OC | C#CC[C]=O + [CH2]C(=O)OC | 80.5 |
| acetyl | COC(=O)CC(=O)CC(C)=O | [CH2]C(=O)OC + CC(=O)C[C]=O | 80.6 |
| methoxycarbonyl | COC(=O)CC(=O)CC(=O)OC | [CH2]C(=O)OC + COC(=O)C[C]=O | 80.6 |